Enthalpies of homolysis, computed (gas phase, 298.15 K, ±0.02 eV):

CC(=O)OCCP(C)C

| bond | radicals formed | enthalpy of homolysis (eV) |
| --- | --- | --- |
| C-C | [CH3] + CP(C)CCO[C]=O | 4.082 |
| C-O | C[C]=O + CP(C)CC[O] | 4.346 |
| C-O | CC([O])=O + [CH2]CP(C)C | 3.804 |
| C-C | [CH2]OC(C)=O + [CH2]P(C)C | 3.655 |
| C-P | [CH2]COC(C)=O + C[P]C | 3.200 |
| C-P | C[P]CCOC(C)=O + [CH3] | 3.237 |
| C-H | [CH2]C(=O)OCCP(C)C + [H] | 4.270 |
| C-H | CC(=O)O[CH]CP(C)C + [H] | 4.196 |
| C-H | CC(=O)OC[CH]P(C)C + [H] | 4.186 |
| C-H | [CH2]P(C)CCOC(C)=O + [H] | 4.218 |

CC(=O)OCC[SiH3]

| bond | radicals formed | enthalpy of homolysis (eV) |
| --- | --- | --- |
| C-C | [CH3] + O=[C]OCC[SiH3] | 4.080 |
| C-O | C[C]=O + [O]CC[SiH3] | 4.390 |
| C-O | CC([O])=O + [CH2]C[SiH3] | 3.778 |
| C-C | [CH2]OC(C)=O + [CH2][SiH3] | 3.770 |
| C-Si | [CH2]COC(C)=O + [SiH3] | 3.772 |
| C-H | [CH2]C(=O)OCC[SiH3] + [H] | 4.271 |
| C-H | CC(=O)O[CH]C[SiH3] + [H] | 4.193 |
| C-H | CC(=O)OC[CH][SiH3] + [H] | 4.250 |
| Si-H | CC(=O)OCC[SiH2] + [H] | 4.011 |